Computed geometry and vibrations of NNc1c(C(=O)O)ccnc1/C=N\c1cnccn1, C11H10N6O2 (isolated molecules, Å, at the energy minimum)

Frequencies (harmonic, cm-1): 30, 30, 64, 66, 98, 136, 166, 173, 213, 232, 248, 271, 329, 355, 383, 407, 419, 440, 486, 517, 546, 569, 585, 597, 607, 621, 638, 655, 691, 719, 776, 795, 818, 840, 845, 862, 874, 937, 944, 956, 977, 983, 1006, 1030, 1078, 1115, 1154, 1167, 1178, 1206, 1237, 1259, 1266, 1284, 1318, 1318, 1346, 1392, 1405, 1428, 1459, 1474, 1504, 1536, 1572, 1612, 1615, 1630, 1695, 1699, 1763, 3147, 3179, 3180, 3197, 3200, 3231, 3444, 3555, 3569, 3777
Zero-point energy: 136.0 kcal/mol
Entropy at 298.15 K (vibrations below 60 cm^-1 counted as 60): 526.4 J/(mol K)
Rotational constants (GHz): 0.551, 0.347, 0.298

29
NNc1c(C(=O)O)ccnc1/C=N\c1cnccn1
N -2.0565 -0.2154 -1.5646
N -0.7815 0.3241 -1.3165
C 0.2228 -0.5055 -0.9308
C 1.5822 -0.1878 -1.1509
C 1.9667 1.0837 -1.7875
O 1.1973 1.9473 -2.1577
O 3.2947 1.2222 -1.9396
C 2.5608 -1.1145 -0.7904
C 2.1869 -2.3249 -0.2408
N 0.9107 -2.6152 0.0329
C -0.0338 -1.7233 -0.2453
C -1.3519 -2.1122 0.3315
N -2.0561 -1.4390 1.1520
C -1.6243 -0.1725 1.5646
C -0.4724 -0.0270 2.3546
N -0.0740 1.1541 2.8057
C -0.8359 2.2026 2.4720
C -1.9792 2.0559 1.7041
N -2.3886 0.8685 1.2471
H -2.7185 0.2121 -0.9230
H -2.3185 0.0045 -2.5160
H -0.5006 1.1734 -1.7828
H 3.4246 2.0828 -2.3568
H 3.6006 -0.8864 -0.9640
H 2.9190 -3.0786 0.0104
H -1.6816 -3.1200 0.0999
H 0.1190 -0.8952 2.6163
H -0.5242 3.1739 2.8293
H -2.5878 2.9124 1.4465